**Geometry and vibrations (computed, isolated molecules, Å, at the energy minimum)**

CN(CS(=O)(=O)N[C@@H]1N[C@@H](C(C)(C)C)CCCS1)c1ncco1, C14H26N4O3S2

49
C14H26N4O3S2
O 1.866 3.100 -3.590
H 0.114 -2.711 3.407
N 1.560 3.036 -1.378
N -0.322 3.188 -2.840
H -1.812 3.166 -4.274
H 1.521 -1.951 2.674
C -1.197 2.901 -1.751
H 1.712 0.692 2.935
H -1.299 -1.187 1.881
C -0.483 -2.816 0.772
H -0.179 3.397 -4.911
H 1.413 -3.773 1.261
H 0.687 -4.311 -0.253
H -1.473 -3.394 -1.055
C 0.369 -0.680 3.967
H -0.732 -1.805 -1.163
H 3.959 3.051 -3.649
S -0.482 1.528 2.472
H -0.781 3.296 -0.828
H 3.662 2.983 -0.881
N 0.420 -0.484 0.891
H 1.489 -2.747 -0.172
H -0.703 1.783 -4.383
C -0.775 2.854 -4.184
C 1.011 3.089 -2.552
C -0.148 0.824 0.827
H 1.011 -0.944 4.812
C 0.773 0.709 3.485
H -0.652 -0.625 4.351
H 0.893 1.378 4.337
C 0.857 -3.442 0.384
C 3.112 3.059 -2.992
H -0.768 -4.240 2.415
H 0.694 -0.767 -0.039
C -1.305 -3.843 1.555
O -0.305 0.461 -2.061
H -2.236 0.486 0.492
H -2.229 -2.019 -0.255
C -1.268 -2.479 -0.498
S -1.449 1.115 -1.493
H -2.189 3.310 -1.932
H -2.242 -3.406 1.907
C -0.290 -1.540 1.628
C 0.471 -1.797 2.933
N -1.437 0.987 0.130
C 2.925 3.023 -1.661
O -2.769 0.766 -1.922
H 0.557 1.464 0.296
H -1.552 -4.684 0.907

Vibrational wavenumbers, cm⁻¹: 21, 24, 39, 43, 60, 66, 82, 101, 114, 138, 153, 156, 189, 211, 220, 224, 234, 248, 260, 269, 286, 288, 305, 307, 334, 344, 371, 389, 393, 398, 405, 428, 450, 478, 502, 518, 526, 538, 586, 607, 617, 634, 660, 687, 706, 730, 759, 780, 804, 836, 869, 870, 892, 914, 927, 940, 944, 949, 953, 962, 971, 986, 1005, 1030, 1038, 1048, 1072, 1085, 1095, 1131, 1136, 1146, 1158, 1161, 1172, 1182, 1191, 1212, 1242, 1255, 1259, 1272, 1286, 1298, 1314, 1319, 1322, 1324, 1344, 1350, 1372, 1390, 1396, 1403, 1407, 1412, 1436, 1443, 1452, 1457, 1469, 1476, 1479, 1485, 1487, 1490, 1493, 1497, 1501, 1514, 1524, 1529, 1530, 1588, 1652, 2981, 3021, 3026, 3029, 3033, 3039, 3043, 3056, 3069, 3083, 3088, 3094, 3096, 3100, 3103, 3113, 3116, 3123, 3123, 3129, 3163, 3163, 3274, 3316, 3558, 3579
Zero-point energy: 259.5 kcal/mol
Entropy at 298.15 K (vibrations below 60 cm^-1 counted as 60): 685.0 J/(mol K)
Rotational constants (GHz): 0.346, 0.148, 0.134

CN(CS(=O)(=O)N[C@@H]1N[C@H](C(C)(C)C)CCCS1)c1ncco1, C14H26N4O3S2

49
C14H26N4O3S2
C 2.364 -0.941 -2.502
C -4.000 -1.798 0.253
H 0.599 3.440 -0.607
C -5.696 -3.038 0.078
H 2.801 3.963 1.644
N -4.738 -2.342 -0.661
C 2.941 3.245 0.835
S 2.611 -1.964 -1.029
H 1.816 -1.317 1.108
H -6.468 -3.612 -0.399
C -2.544 -0.725 -1.318
H 3.032 3.811 -0.091
H -1.391 0.124 0.929
C 1.770 2.263 0.806
H 0.294 -2.995 -0.302
N -2.946 -0.947 0.060
H -3.435 -0.553 -1.914
H 0.792 0.950 2.246
H 3.884 2.724 1.013
H -2.505 -0.665 2.075
H 0.454 0.142 -0.989
C 2.358 1.499 -1.599
C 1.359 -1.247 0.120
H 2.975 0.595 0.242
H -5.910 -3.227 2.300
H 2.986 2.390 -1.624
C -5.464 -2.873 1.392
H 2.813 -1.535 -3.298
C 2.080 1.091 -0.152
O -0.099 -1.759 2.543
H -2.002 -1.574 -1.736
H 3.124 0.803 -3.467
C 1.587 1.694 2.213
O -1.538 -3.350 1.265
H 1.341 2.493 2.913
C 0.498 2.994 0.384
H -0.357 2.317 0.374
C -2.005 -0.757 1.113
H -1.912 0.161 -1.347
H 2.508 1.219 2.560
H 4.062 0.277 -2.081
N 0.145 -2.055 0.042
S -0.841 -2.109 1.371
C 3.043 0.426 -2.444
H 1.299 -0.870 -2.732
H 0.278 3.799 1.086
N 0.986 0.109 -0.129
H 1.408 1.783 -2.066
O -4.359 -2.056 1.524

Vibrational wavenumbers, cm⁻¹: 15, 22, 35, 44, 55, 64, 77, 98, 120, 144, 162, 166, 188, 200, 208, 221, 243, 255, 262, 270, 278, 290, 298, 311, 335, 354, 361, 377, 391, 401, 421, 443, 474, 481, 513, 519, 532, 556, 574, 606, 633, 669, 675, 710, 726, 744, 754, 780, 810, 831, 868, 874, 887, 913, 925, 928, 948, 949, 953, 957, 964, 1004, 1019, 1039, 1044, 1061, 1084, 1088, 1114, 1129, 1133, 1146, 1162, 1166, 1173, 1184, 1192, 1224, 1243, 1264, 1265, 1276, 1292, 1304, 1321, 1325, 1331, 1331, 1343, 1346, 1366, 1391, 1394, 1397, 1402, 1407, 1414, 1428, 1444, 1454, 1467, 1477, 1480, 1486, 1487, 1492, 1496, 1497, 1507, 1510, 1516, 1520, 1528, 1587, 1660, 3006, 3020, 3024, 3026, 3027, 3030, 3038, 3044, 3070, 3076, 3080, 3093, 3095, 3100, 3100, 3104, 3105, 3111, 3114, 3122, 3148, 3153, 3275, 3315, 3522, 3556
Zero-point energy: 259.6 kcal/mol
Entropy at 298.15 K (vibrations below 60 cm^-1 counted as 60): 684.0 J/(mol K)
Rotational constants (GHz): 0.387, 0.130, 0.121